# Calculated geometry of CN(C)[C@H]1CCC(=O)[C@@H](CO)C1, C9H17NO2 (gas phase, Å, at the energy minimum)

Rotational constants (GHz): 1.652, 0.550, 0.464

29
C9H17NO2
C -0.63 -0.05 -0.74
H 1.96 0.00 2.55
H -0.51 -0.98 -1.31
H -0.24 1.19 -2.45
C -0.06 -0.29 0.66
O 3.23 0.79 0.24
H -3.92 -0.68 -0.72
C 1.99 -0.94 1.99
H -3.51 1.60 -0.18
C 2.21 0.28 -0.19
C 0.18 1.03 -1.45
H 3.84 -0.76 1.57
H -1.87 2.23 -0.14
O 3.31 -1.45 1.96
H 2.27 1.41 -1.99
N -2.06 0.25 -0.79
H -0.13 0.64 1.25
H 1.46 -1.68 0.06
C 1.41 -0.73 0.61
H 1.74 -0.27 -2.17
C 1.65 0.62 -1.55
H -2.42 1.12 1.13
C -2.48 1.35 0.05
C -2.88 -0.92 -0.52
H -2.58 -1.74 -1.18
H 0.11 1.97 -0.91
H -0.64 -1.05 1.19
H -2.80 -1.27 0.52
H 1.38 -1.67 2.53